Conformers (calculated, gas phase, atoms numbered as in the SMILES, hydrogens last, from a machine-learned potential, ±0.4 kJ/mol)

Nc1cccc2cc(Cc3ccccc3)[nH]c12:

conformer	shape	energy above the lowest (kJ/mol)
1	H18-N1-C2-C3 -134°; C7-C8-C9-C10 -132°; C8-C9-C10-C11 66°	0.0
2	H18-N1-C2-C3 -133°; C7-C8-C9-C10 -139°; C8-C9-C10-C11 -117°	0.1
3	H18-N1-C2-C3 -133°; C7-C8-C9-C10 136°; C8-C9-C10-C11 -71°	1.1
4	H18-N1-C2-C3 8°; C7-C8-C9-C10 1°; C8-C9-C10-C11 94°	4.3
5	H18-N1-C2-C3 7°; C7-C8-C9-C10 62°; C8-C9-C10-C11 -111°	10.3

O=C/C=C/[C@H](O)C1CCC1:

conformer	shape	energy above the lowest (kJ/mol)
1	O1-C2-C3-C4 180°; C3-C4-C5-O6 9°; C4-C5-O6-H15 63°; C4-C5-C7-C8 70°	0.0
2	O1-C2-C3-C4 -178°; C3-C4-C5-O6 5°; C4-C5-O6-H15 -174°; C4-C5-C7-C8 -172°	0.4
3	O1-C2-C3-C4 179°; C3-C4-C5-O6 -138°; C4-C5-O6-H15 -172°; C4-C5-C7-C8 -175°	2.3
4	O1-C2-C3-C4 -179°; C3-C4-C5-O6 4°; C4-C5-O6-H15 -173°; C4-C5-C7-C8 -72°	4.3
5	O1-C2-C3-C4 180°; C3-C4-C5-O6 -126°; C4-C5-O6-H15 58°; C4-C5-C7-C8 -55°	5.6